**Calculated geometry (gas phase, Å, at the energy minimum)**

37
C12H15FN4O5
H -0.970 3.042 -2.067
N -0.916 -2.311 2.715
C -0.297 -1.442 2.267
C -0.239 3.002 -0.037
H 0.689 -0.111 -2.284
H -1.043 0.936 3.414
H -2.157 -0.588 0.003
O -1.402 -0.891 -0.515
C 0.470 2.031 0.879
C -0.281 0.702 0.904
C 0.790 -0.328 -1.221
H 0.559 2.434 1.887
H -2.745 1.222 3.013
H -1.213 3.290 0.358
H -1.539 2.481 2.681
N -0.629 -3.734 -3.654
H -1.633 -2.602 -2.232
C -0.395 2.392 -1.413
H 0.696 -2.200 -0.102
H 1.630 0.259 -0.856
N 1.463 -3.298 -2.937
C 1.113 -1.821 -1.034
H 0.595 2.241 -1.855
C -0.694 -2.949 -2.619
C 0.625 -2.670 -2.160
O 2.233 -1.246 2.672
F 0.528 4.154 -0.147
O -1.599 0.839 1.404
O -1.120 1.180 -1.317
C -1.723 1.406 2.699
H 3.161 -1.012 2.756
H 2.192 -1.952 -0.985
C 0.453 -0.332 1.738
N 1.711 -0.199 1.944
H 1.483 1.878 0.513
O 0.705 -3.960 -3.863
C -0.500 0.159 -0.550

Structure: CO[C@]1(/C(C#N)=N/O)C[C@@H](F)CO[C@@]1(O)CCc1cnon1